# Bond dissociation enthalpy by substituent (computed, isolated molecules, 298.15 K, ±0.5 kcal/mol)

| substituent | molecule | product | bond dissociation enthalpy (kcal/mol) |
| --- | --- | --- | --- |
| 2-thienyl | CS(=O)(=O)CPc1cccs1 | [CH2]S(C)(=O)=O + [PH]c1cccs1 | 70.0 |
| dimethylphosphino | CP(C)PCS(C)(=O)=O | CP(C)[PH] + [CH2]S(C)(=O)=O | 72.4 |
| phenoxy | CS(=O)(=O)CPOc1ccccc1 | [CH2]S(C)(=O)=O + [PH]Oc1ccccc1 | 74.0 |
| H | CS(=O)(=O)CP | [CH2]S(C)(=O)=O + [PH2] | 74.4 |
| 2-hydroxyethyl | CS(=O)(=O)CPCCO | [CH2]S(C)(=O)=O + OCC[PH] | 80.1 |